# Enthalpies of isomers, computed (isolated molecules, 298.15 K)

## C7H12NO2P (±2 kJ/mol)

isomer: ΔH relative to the lowest isomer listed (kJ/mol)
CP(C)CC(=O)C[C@@H](O)C#N: 0
CP(C)/C(=C/[N+](=O)[O-])C1CC1: 364
CC(=O)NC(=C=O)CP(C)C: 18
CC(=O)[C@@](O)(C#N)CP(C)C: 1

## C14H22N4 (±1.2 kJ/mol)

CN(c1ccccn1)[C@@H]1CN[C@@H]2CCCN[C@@H]2C1: 25
CN(c1ccccn1)[C@@H]1CN[C@H]2CCCN[C@@H]2C1: 0
CN(c1ccccn1)[C@@H]1CN[C@@H]2CCCN[C@H]2C1: 50
CN(c1ccccn1)[C@@H]1CN[C@H]2CCCN[C@H]2C1: 26

## C9H15F3 (±0.9 kJ/mol)

CC(C)(C)C/C=C\CC(F)(F)F: 5
CC(C)(C)C/C=C/CC(F)(F)F: 0